**Enthalpies of isomers of C14H11FO (computed, isolated molecules, 298.15 K, ±3 kJ/mol)**

| isomer | enthalpy above the lowest of these (kJ/mol) |
| --- | --- |
| C=C(/C=C/c1ccco1)c1ccc(F)cc1 | 163 |
| F/C=C\c1cccc(Oc2ccccc2)c1 | 112 |
| O=C(CF)c1cccc(-c2ccccc2)c1 | 31 |
| CC(=O)c1cccc(-c2ccc(F)cc2)c1 | 0 |